## Computed geometry (isolated molecules, Å, at the energy minimum)

20
C7H10N2O
C 0.8694 -0.1223 1.2546
H -2.7289 2.1353 0.1144
H -2.1073 1.0272 -1.0221
H 1.5637 0.2204 3.2733
N -1.9267 1.6666 -0.2687
H 1.1134 -2.3766 -3.1041
H 1.6137 -0.8698 1.0267
C 0.7376 -1.2322 -1.3356
C -1.0249 1.2395 0.6779
H 1.7491 -0.8239 -1.2643
H -0.5961 -2.0345 -2.8138
C -0.1312 1.4271 2.7743
C -0.0722 0.2539 0.3235
H 0.6663 -2.0905 -0.6623
C 0.8410 0.4867 2.5171
N -1.0572 1.8011 1.8741
H -0.1916 1.9137 3.7381
O -0.1996 -0.2401 -0.9393
H 0.4720 -0.7580 -3.4099
C 0.4094 -1.6235 -2.7539

Structure: CCOc1cccnc1N

30
C10H18O2
C -1.5015 -1.0802 1.7932
H 0.6976 -2.5514 -1.4335
H 0.9919 0.0341 1.3294
H -0.6713 3.0343 -1.2393
H 2.6008 0.6922 -1.1139
C 1.8479 -1.1499 -0.2358
H -0.6369 -0.1410 -1.2432
H -1.3634 3.6230 0.2887
H 2.2386 -1.9217 0.4302
H 0.4277 1.1833 -0.7899
C -2.2772 -0.0954 0.9196
C 1.4939 -1.8200 -1.5593
H -2.7125 -0.6146 0.0629
O -2.1714 1.8483 -0.4073
O -0.0171 -2.7964 1.0539
H 3.8213 -0.5503 -0.8832
H 2.3655 -2.3378 -1.9590
H 3.2260 0.3612 0.5040
C -0.2133 0.3963 -0.3919
H -1.1580 -0.5677 2.6975
H 1.1811 -1.0854 -2.3026
C -1.3710 1.0001 0.3941
C 2.9335 -0.0993 -0.4405
H -3.0981 0.3485 1.4811
C -1.5887 3.1085 -0.6506
C -0.2713 -1.6124 1.0915
C 0.6285 -0.5523 0.4732
H -2.1161 -1.9236 2.0991
H -2.3154 3.6907 -1.2095
H -0.9713 1.5789 1.2411

Structure: CO[C@H]1CCC(=O)[C@@H](C(C)C)C1

23
C8H12O3
C 0.1228 1.8151 1.6589
C -1.2470 2.3624 1.9394
H 0.3053 0.7825 1.9176
H 2.3108 -1.1744 -0.0827
C -0.8308 2.0813 0.5214
O -1.5897 -0.9543 -1.5166
O 1.8664 -3.5933 -0.4649
H -2.5716 0.9523 -0.2383
H 0.9685 2.4750 1.7826
H -1.3287 3.3915 2.2534
O 0.4192 -2.8213 -1.9761
H 1.0815 0.7797 -0.5703
C -0.8525 -0.0064 -0.8718
H -1.9699 1.6889 2.3751
H 0.7893 -1.4670 0.7198
C 1.2464 -1.3273 -0.2621
C 0.6397 -0.1221 -0.9845
C 1.1109 -2.6257 -1.0036
H -0.9940 -1.6134 -1.8987
H -0.6080 2.9660 -0.0640
C -1.4883 0.9672 -0.2084
H 1.7069 -4.3919 -0.9844
H 0.9127 -0.1647 -2.0418

Structure: O=C(O)CC/C(O)=C\C1CC1

35
C12H15F3N2O3
H -1.3456 3.3018 -1.2724
C -0.4219 2.7339 -1.3598
H -1.2421 -2.3566 3.6456
C -1.4041 -1.2373 -2.1559
C 0.2948 2.4065 2.1558
H -0.5462 -0.8892 4.3937
H -3.1479 -0.3696 -3.0721
H 2.7218 -2.6764 -1.5457
O -0.3464 2.4197 0.9871
H 0.1296 3.1433 -2.2097
H 2.4836 -0.9448 -1.8190
F 1.4088 1.6655 2.1334
H 1.8262 -2.4680 0.7808
N -1.9173 1.0879 -2.3009
H 0.6720 3.9502 0.0367
H -1.6827 -2.2660 -2.3277
C 1.1074 -1.7181 0.4441
N 0.0940 0.3650 -1.2567
H -1.7553 -0.7528 3.0894
H 1.7716 -2.1204 -2.9274
O -1.1665 -2.2561 1.0366
C 2.0097 -1.9238 -1.8828
O 0.1752 -1.2967 2.5588
C 0.4305 2.9014 -0.1284
C -2.2166 -0.1891 -2.5508
C -0.9223 -1.3314 3.4788
H 0.2653 -2.9256 -1.1098
H 1.3414 2.3127 -0.2032
F 0.6660 3.6322 2.5545
H 1.5751 -0.7429 0.5742
C -0.0949 -1.7967 1.3475
C 0.7501 -1.9532 -1.0188
F -0.5163 1.9055 3.0740
C -0.2267 -0.9099 -1.4956
C -0.7702 1.2992 -1.6540

Structure: COC(=O)C[C@H](C)c1ccnc(CCOC(F)(F)F)n1